## Calculated reaction enthalpies from bond strengths (isolated molecules, 298.15 K, bond dissociation enthalpies in kcal/mol, machine-learned potential, ±0.5 kcal/mol)

CC1CC(CO)C(=O)O1 + ClCl (chlorine) → OCCl + CC1CC(Cl)C(=O)O1; broken C-C in CC1CC(CO)C(=O)O1 84.3, Cl-Cl in ClCl (chlorine) 57.8; formed C-Cl in OCCl 83.2, C-Cl in CC1CC(Cl)C(=O)O1 76.2; ΔH 142.1 - 159.4 = -17.3 kcal/mol